# Computed bond lengths and angles of COc1cc(N(Cc2ncccn2)C(=O)O)[nH]n1 (isolated molecules, atoms numbered as in the SMILES, hydrogens last)

bond: length (Å)
C1-O2: 1.423
O2-C3: 1.342
C3:C4: 1.411
C4:C5: 1.380
C5-N6: 1.399
N6-C7: 1.450
C7-C8: 1.511
C8:N9: 1.333
N9:C10: 1.334
C10:C11: 1.386
C11:C12: 1.386
C12:N13: 1.334
N6-C14: 1.362
C14=O15: 1.213
C14-O16: 1.347
C5:N17: 1.345
N17:N18: 1.360
N18:C3: 1.320
N13:C8: 1.332
C1-H19: 1.085
C1-H20: 1.089
C1-H21: 1.089
C4-H22: 1.074
C7-H23: 1.086
C7-H24: 1.087
C10-H25: 1.082
C11-H26: 1.079
C12-H27: 1.082
O16-H28: 0.963
N17-H29: 1.004

angle: value (degrees)
C1-O2-C3: 114.4
O2-C3-C4: 123.7
O2-C3-N18: 123.0
C4-C3-N18: 113.3
C3-C4-C5: 102.9
C4-C5-N6: 128.1
C4-C5-N17: 107.8
N6-C5-N17: 124.1
C5-N6-C7: 115.7
C5-N6-C14: 120.7
C7-N6-C14: 122.2
N6-C7-C8: 112.5
C7-C8-N9: 115.8
C7-C8-N13: 117.2